**Computed conformers (isolated molecules, atoms numbered as in the SMILES, hydrogens last, ±0.4 kJ/mol)**

O=[N+]([O-])[C@](O)(S)[C@@](Br)(c1noc(O)n1)C(F)(F)F

conformer,shape,ΔE (kJ/mol)
1,O1-N2-C4-O5 -177°; N2-C4-O5-H19 2°; N2-C4-S6-H20 -78°; N2-C4-C7-Br8 -60°; C4-C7-C9-N10 63°; hydrogen bond O5-H···O3 1.86 Å,0.0
2,O1-N2-C4-O5 0°; N2-C4-O5-H19 9°; N2-C4-S6-H20 -80°; N2-C4-C7-Br8 -63°; C4-C7-C9-N10 -124°; hydrogen bond O5-H···O1 1.87 Å,1.1
3,O1-N2-C4-O5 179°; N2-C4-O5-H19 15°; N2-C4-S6-H20 88°; N2-C4-C7-Br8 -58°; C4-C7-C9-N10 -124°; hydrogen bond O5-H···O3 1.90 Å,3.1
4,O1-N2-C4-O5 132°; N2-C4-O5-H19 75°; N2-C4-S6-H20 91°; N2-C4-C7-Br8 -178°; C4-C7-C9-N10 131°; hydrogen bond O5-H···N14 1.84 Å,5.6
5,O1-N2-C4-O5 168°; N2-C4-O5-H19 18°; N2-C4-S6-H20 -69°; N2-C4-C7-Br8 71°; C4-C7-C9-N10 100°; hydrogen bond O5-H···O3 1.91 Å,8.0

C/C(=C\CCl)c1ccc([N+](=O)[O-])cc1

conformer,shape,ΔE (kJ/mol)
1,C2-C3-C4-Cl5 -112°; C1-C2-C6-C7 -34°; C8-C9-N10-O11 -178°,0.0
2,C2-C3-C4-Cl5 -92°; C1-C2-C6-C7 -149°; C8-C9-N10-O11 0°,0.8
3,C2-C3-C4-Cl5 110°; C1-C2-C6-C7 90°; C8-C9-N10-O11 1°,7.8

CO[C@H]1CC[C@H]2OCC[C@H]2[C@@H]1NC(=O)c1ccc2cncnc2c1

conformer,shape,ΔE (kJ/mol)
1,C1-O2-C3-C4 154°; C10-C11-N12-C13 154°; C11-N12-C13-O14 2°; N12-C13-C15-C16 155°; O2 on C3 axial; O7 on C6 equatorial; C9 on C10 axial; N12 on C11 axial,0.0
2,C1-O2-C3-C4 67°; C10-C11-N12-C13 85°; C11-N12-C13-O14 -10°; N12-C13-C15-C16 -160°,4.2
3,C1-O2-C3-C4 154°; C10-C11-N12-C13 158°; C11-N12-C13-O14 -1°; N12-C13-C15-C16 -154°,6.0
4,C1-O2-C3-C4 67°; C10-C11-N12-C13 79°; C11-N12-C13-O14 4°; N12-C13-C15-C16 157°; O2 on C3 axial; O7 on C6 equatorial; C9 on C10 axial; N12 on C11 axial,6.1

CO[C@H]1CC[C@H]2OCC[C@@H]2[C@H]1NC(=O)c1ccc2cncnc2c1

conformer,shape,ΔE (kJ/mol)
1,C1-O2-C3-C4 73°; C10-C11-N12-C13 -92°; C11-N12-C13-O14 -2°; N12-C13-C15-C16 -158°; O2 on C3 axial; O7 on C6 equatorial; C9 on C10 equatorial; N12 on C11 equatorial,0.0
2,C1-O2-C3-C4 73°; C10-C11-N12-C13 -149°; C11-N12-C13-O14 7°; N12-C13-C15-C16 158°; O2 on C3 axial; O7 on C6 equatorial; C9 on C10 equatorial; N12 on C11 equatorial,3.5
3,C1-O2-C3-C4 71°; C10-C11-N12-C13 -91°; C11-N12-C13-O14 -5°; N12-C13-C15-C16 21°; O2 on C3 axial; O7 on C6 equatorial; C9 on C10 equatorial; N12 on C11 equatorial,4.9
4,C1-O2-C3-C4 76°; C10-C11-N12-C13 -140°; C11-N12-C13-O14 8°; N12-C13-C15-C16 -24°; O2 on C3 axial; O7 on C6 equatorial; C9 on C10 equatorial; N12 on C11 equatorial,7.4

N=C(N)Cc1ccc(F)cc1

conformer,shape,ΔE (kJ/mol)
1,N1-C2-N3-H13 151°; N1-C2-C4-C5 -130°; C2-C4-C5-C6 -111°,0.0
2,N1-C2-N3-H13 -155°; N1-C2-C4-C5 120°; C2-C4-C5-C6 115°,2.8
3,N1-C2-N3-H13 168°; N1-C2-C4-C5 144°; C2-C4-C5-C6 -64°,4.0
4,N1-C2-N3-H13 14°; N1-C2-C4-C5 130°; C2-C4-C5-C6 133°,4.2

COC(=O)n1nnc(S(=O)(=O)CC(=O)OC#N)n1

conformer,shape,ΔE (kJ/mol)
1,C1-O2-C3-O4 1°; O2-C3-N5-N6 -179°; N7-C8-S9-O10 -169°; C8-S9-C12-C13 -67°; S9-C12-C13-O14 74°,0.0
2,C1-O2-C3-O4 0°; O2-C3-N5-N6 -177°; N7-C8-S9-O10 170°; C8-S9-C12-C13 66°; S9-C12-C13-O14 -75°,0.0
3,C1-O2-C3-O4 0°; O2-C3-N5-N6 -2°; N7-C8-S9-O10 -53°; C8-S9-C12-C13 65°; S9-C12-C13-O14 -75°,0.9
4,C1-O2-C3-O4 -1°; O2-C3-N5-N6 -3°; N7-C8-S9-O10 -32°; C8-S9-C12-C13 66°; S9-C12-C13-O14 -39°,4.2